## Electron affinities of radicals (computed, gas phase, 298.15 K, ±0.5 kcal/mol)

radical: anion | electron affinity (kcal/mol)
OCOC1=NN=N[N]1: OCOc1nnn[n-]1 | 91.7